Enthalpies of isomers, computed (isolated molecules, 298.15 K)

**C7H6F3N5OS (±0.03 eV)**

| isomer | relative enthalpy (eV) |
| --- | --- |
| COc1c(C(F)(F)F)c(NN)nc2nsnc12 | 0.000 |
| FC(F)(F)Oc1cc[nH]c1CNc1nnns1 | 0.034 |

**C7H13ClO (±0.008 eV)**

| isomer | relative enthalpy (eV) |
| --- | --- |
| CC(C)C[C@H](Cl)[C@H]1CO1 | 0.000 |
| CC(C)C[C@H](Cl)[C@@H]1CO1 | 0.038 |

**C7H11NO4S (±0.01 eV)**

| isomer | relative enthalpy (eV) |
| --- | --- |
| CC(=O)N/C=C\[C@H](C=O)S(C)(=O)=O | 0.000 |
| CC(=O)N/C=C/[C@H](C=O)S(C)(=O)=O | 0.107 |